Enthalpies of homolysis, computed (gas phase, 298.15 K, some bonds left out, ±0.6 kcal/mol):

OCc1cnc2cncnc2c1:

bond  radicals formed             enthalpy of homolysis (kcal/mol)
C-O   [OH] + [CH2]c1cnc2cncnc2c1  80.4
C-C   [CH2]O + [c]1cnc2cncnc2c1   99.6
O-H   [O]Cc1cnc2cncnc2c1 + [H]    105.5
C-H   O[CH]c1cnc2cncnc2c1 + [H]   80.7
C-H   OCc1[c]nc2cncnc2c1 + [H]    106.2
C-H   OCc1cnc2[c]ncnc2c1 + [H]    107.3
C-H   OCc1cnc2cn[c]nc2c1 + [H]    109.3
C-H   OCc1[c]c2ncncc2nc1 + [H]    114.5

COOc1ccc(OC(C)=O)cc1:

bond  radicals formed                 enthalpy of homolysis (kcal/mol)
C-O   [CH3] + CC(=O)Oc1ccc(O[O])cc1   68.0
O-O   C[O] + CC(=O)Oc1ccc([O])cc1     16.3
C-O   CO[O] + CC(=O)Oc1cc[c]cc1       82.8
C-O   COOc1cc[c]cc1 + CC([O])=O       100.3
C-O   COOc1ccc([O])cc1 + C[C]=O       72.9
C-C   COOc1ccc(O[C]=O)cc1 + [CH3]     93.2
C-H   COOc1[c]cc(OC(C)=O)cc1 + [H]    114.6
C-H   COOc1c[c]c(OC(C)=O)cc1 + [H]    113.9
C-H   [CH2]C(=O)Oc1ccc(OOC)cc1 + [H]  98.6

Oc1ccc(-c2ccccc2)[nH]1:

bond  radicals formed                 enthalpy of homolysis (kcal/mol)
C-O   [OH] + [c]1ccc(-c2ccccc2)[nH]1  115.8
C-C   Oc1cc[c][nH]1 + [c]1ccccc1      127.0
O-H   [O]c1ccc(-c2ccccc2)[nH]1 + [H]  64.8
C-H   Oc1[c]cc(-c2ccccc2)[nH]1 + [H]  120.3
C-H   Oc1c[c]c(-c2ccccc2)[nH]1 + [H]  119.0
C-H   Oc1ccc(-c2[c]cccc2)[nH]1 + [H]  111.4
C-H   Oc1ccc(-c2c[c]ccc2)[nH]1 + [H]  112.5
C-H   Oc1ccc(-c2cc[c]cc2)[nH]1 + [H]  113.1
N-H   OC1=CC=C(c2ccccc2)[N]1 + [H]    74.8

NC1CCCCC(C=CC#Cc2nnsn2)C1:

bond  radicals formed                      enthalpy of homolysis (kcal/mol)
C-N   [NH2] + C(#Cc1nnsn1)C=CC1C[CH]CCCC1  84.2
C-C   NC1C[CH]CCCC1 + [CH]=CC#Cc1nnsn1     100.9
C-C   [CH]=CC1CCCCC(N)C1 + [C]#Cc1nnsn1    142.9
C-C   [C]#CC=CC1CCCCC(N)C1 + [c]1nnsn1     138.0
N-H   [NH]C1CCCCC(C=CC#Cc2nnsn2)C1 + [H]   100.8
C-H   N[C]1CCCCC(C=CC#Cc2nnsn2)C1 + [H]    88.4
C-H   NC1[CH]CCCC(C=CC#Cc2nnsn2)C1 + [H]   97.5
C-H   NC1C[CH]CCC(C=CC#Cc2nnsn2)C1 + [H]   97.0
C-H   NC1CC[CH]CC(C=CC#Cc2nnsn2)C1 + [H]   95.6
C-H   NC1CCC[CH]C(C=CC#Cc2nnsn2)C1 + [H]   95.8
C-H   NC1CCCC[C](C=CC#Cc2nnsn2)C1 + [H]    76.2
C-H   NC1CCCCC([C]=CC#Cc2nnsn2)C1 + [H]    109.1
C-H   NC1CCCCC(C=[C]C#Cc2nnsn2)C1 + [H]    100.4
C-H   NC1[CH]C(C=CC#Cc2nnsn2)CCCC1 + [H]   98.4

OCCC1CCC2CCCCC2C1:

bond  radicals formed               enthalpy of homolysis (kcal/mol)
C-O   [OH] + [CH2]CC1CCC2CCCCC2C1   93.5
C-C   [CH2]O + [CH2]C1CCC2CCCCC2C1  86.3
C-C   [CH2]CO + [CH]1CCC2CCCCC2C1   88.4
O-H   [O]CCC1CCC2CCCCC2C1 + [H]     104.5
C-H   O[CH]CC1CCC2CCCCC2C1 + [H]    94.8
C-H   OC[CH]C1CCC2CCCCC2C1 + [H]    99.8
C-H   OCC[C]1CCC2CCCCC2C1 + [H]     96.9
C-H   OCCC1[CH]CC2CCCCC2C1 + [H]    99.1
C-H   OCCC1C[CH]C2CCCCC2C1 + [H]    99.2
C-H   OCCC1CC[C]2CCCCC2C1 + [H]     97.7
C-H   OCCC1CCC2[CH]CCCC2C1 + [H]    99.7
C-H   OCCC1CCC2C[CH]CCC2C1 + [H]    100.7
C-H   OCCC1CCC2CC[CH]CC2C1 + [H]    99.4
C-H   OCCC1CCC2CCC[CH]C2C1 + [H]    99.1
C-H   OCCC1CCC2CCCC[C]2C1 + [H]     98.0
C-H   OCCC1[CH]C2CCCCC2CC1 + [H]    100.7

CCCSSCCN:

bond  radicals formed      enthalpy of homolysis (kcal/mol)
C-C   [CH3] + [CH2]CSSCCN  89.1
C-C   [CH2]C + [CH2]SSCCN  83.7
C-S   [CH2]CC + NCCS[S]    59.5
S-S   CCC[S] + NCC[S]      66.0
C-S   CCCS[S] + [CH2]CN    60.3
C-C   [CH2]SSCCC + [CH2]N  77.9
C-N   [CH2]CSSCCC + [NH2]  85.4
C-H   [CH2]CCSSCCN + [H]   101.4
C-H   C[CH]CSSCCN + [H]    97.5
C-H   CC[CH]SSCCN + [H]    94.1
C-H   CCCSS[CH]CN + [H]    94.6
C-H   CCCSSC[CH]N + [H]    90.3
N-H   CCCSSCC[NH] + [H]    100.6

CN(Cc1cccs1)[N+](=O)[O-]:

bond  radicals formed                     enthalpy of homolysis (kcal/mol)
C-N   [CH3] + O=[N+]([O-])[N]Cc1cccs1     85.9
C-N   C[N][N+](=O)[O-] + [CH2]c1cccs1     70.4
C-C   [CH2]N(C)[N+](=O)[O-] + [c]1cccs1   100.6
C-H   [CH2]N(Cc1cccs1)[N+](=O)[O-] + [H]  94.3
C-H   CN([CH]c1cccs1)[N+](=O)[O-] + [H]   84.4
C-H   CN(Cc1[c]ccs1)[N+](=O)[O-] + [H]    115.3
C-H   CN(Cc1c[c]cs1)[N+](=O)[O-] + [H]    115.7
C-H   CN(Cc1cc[c]s1)[N+](=O)[O-] + [H]    117.8
N-N   C[N]Cc1cccs1 + O=[N+][O-]           48.3

CS(=O)(=O)C12CCCCC1OCN2:

bond  radicals formed                    enthalpy of homolysis (kcal/mol)
C-S   [CH3] + O=[S](=O)C12CCCCC1OCN2     65.9
C-S   C[S](=O)=O + C1CCC2OCN[C]2C1       67.3
C-H   [CH2]S(=O)(=O)C12CCCCC1OCN2 + [H]  104.2
C-H   CS(=O)(=O)C12[CH]CCCC1OCN2 + [H]   95.2
C-H   CS(=O)(=O)C12C[CH]CCC1OCN2 + [H]   97.7
C-H   CS(=O)(=O)C12CC[CH]CC1OCN2 + [H]   96.4
C-H   CS(=O)(=O)C12CCC[CH]C1OCN2 + [H]   98.7
C-H   CS(=O)(=O)C12CCCC[C]1OCN2 + [H]    94.9
C-H   CS(=O)(=O)C12CCCCC1O[CH]N2 + [H]   90.7
N-H   CS(=O)(=O)C12CCCCC1OC[N]2 + [H]    92.8